Isomers (calculated, gas phase, 298.15 K)

C9H10ClNO2 (±0.02 eV)

isomer	ΔH relative to the lowest isomer listed (eV)
Nc1ccc(C[C@H](Cl)C(=O)O)cc1	0.000
N[C@H](Cc1ccc(Cl)cc1)C(=O)O	0.050
O=C(O)[C@H](CCl)Cc1ccncc1	0.192
CC[C@H](Cl)c1ccc([N+](=O)[O-])cc1	3.165
O=[N+]([O-])c1ccc(CCCCl)cc1	3.168

C12H13ClO (±0.01 eV)

isomer	ΔH relative to the lowest isomer listed (eV)
C=C(/C=C/CCO)c1ccc(Cl)cc1	0.000
C=C(/C=C\CCO)c1ccc(Cl)cc1	0.104

C10H14O4 (±0.01 eV)

isomer	ΔH relative to the lowest isomer listed (eV)
CC(=O)O/C=C/C(=O)OCC1CCC1	0.000
CC(=O)O/C=C\C(=O)OCC1CCC1	0.100

C13H15N5 (±0.012 eV)

isomer	ΔH relative to the lowest isomer listed (eV)
C[C@H](c1nncc2cncnc12)[C@H]1[C@@H]2CCN[C@@H]21	0.000
C[C@H](c1nncc2cncnc12)[C@H]1[C@H]2CCN[C@H]21	0.127